Conformers (calculated, isolated molecules, atoms numbered as in the SMILES, hydrogens last, machine-learned potential, ±0.4 kJ/mol)

CC(=O)[C@@H](Br)CCCCO:

conformer,shape,energy above the lowest (kJ/mol)
1,C1-C2-C4-Br5 51°; C2-C4-C6-C7 -68°; C4-C6-C7-C8 159°; C6-C7-C8-C9 -64°; C7-C8-C9-O10 -54°; hydrogen bond O10-H···O3 2.06 Å,0.00
2,C1-C2-C4-Br5 -71°; C2-C4-C6-C7 62°; C4-C6-C7-C8 -175°; C6-C7-C8-C9 61°; C7-C8-C9-O10 51°,3.82
3,C1-C2-C4-Br5 74°; C2-C4-C6-C7 173°; C4-C6-C7-C8 177°; C6-C7-C8-C9 58°; C7-C8-C9-O10 56°,6.10
4,C1-C2-C4-Br5 -72°; C2-C4-C6-C7 63°; C4-C6-C7-C8 -175°; C6-C7-C8-C9 -59°; C7-C8-C9-O10 -55°,7.12
5,C1-C2-C4-Br5 78°; C2-C4-C6-C7 69°; C4-C6-C7-C8 -180°; C6-C7-C8-C9 180°; C7-C8-C9-O10 -178°,7.14

COCSSCc1ccc(C(F)(F)F)cc1:

conformer,shape,energy above the lowest (kJ/mol)
1,C1-O2-C3-S4 71°; O2-C3-S4-S5 -99°; C3-S4-S5-C6 -90°; S4-S5-C6-C7 63°; S5-C6-C7-C8 77°,0.00
2,C1-O2-C3-S4 73°; O2-C3-S4-S5 88°; C3-S4-S5-C6 -98°; S4-S5-C6-C7 61°; S5-C6-C7-C8 66°,0.23
3,C1-O2-C3-S4 -74°; O2-C3-S4-S5 -81°; C3-S4-S5-C6 80°; S4-S5-C6-C7 54°; S5-C6-C7-C8 63°,0.26
4,C1-O2-C3-S4 -69°; O2-C3-S4-S5 -66°; C3-S4-S5-C6 -92°; S4-S5-C6-C7 60°; S5-C6-C7-C8 -102°,0.72